# Enthalpies of homolysis (computed, gas phase, 298.15 K, from a machine-learned potential, ±0.02 eV)

## CCc1cc(OC)on1

bond: radicals formed | enthalpy of homolysis (eV)
C-C: [CH3] (methyl radical) + [CH2]c1cc(OC)on1 | 3.515
C-C: [CH2]C (ethyl radical) + COc1c[c]no1 | 4.680
C-O: CCc1c[c]on1 + C[O] (methoxy radical) | 4.714
C-O: CCc1cc([O])on1 + [CH3] (methyl radical) | 2.398
C-H: [CH2]Cc1cc(OC)on1 + [H] (hydrogen atom) | 4.413
C-H: C[CH]c1cc(OC)on1 + [H] (hydrogen atom) | 3.921
C-H: CCc1[c]c(OC)on1 + [H] (hydrogen atom) | 5.260
C-H: [CH2]Oc1cc(CC)no1 + [H] (hydrogen atom) | 4.313

## CCc1cc(S(C)(=O)=O)no1

C-C: [CH3] (methyl radical) + [CH2]c1cc(S(C)(=O)=O)no1 | 3.425
C-C: [CH2]C (ethyl radical) + CS(=O)(=O)c1c[c]on1 | 4.916
C-S: CCc1c[c]no1 + C[S](=O)=O | 3.558
C-S: CCc1cc([S](=O)=O)no1 + [CH3] (methyl radical) | 3.239
C-H: [CH2]Cc1cc(S(C)(=O)=O)no1 + [H] (hydrogen atom) | 4.445
C-H: C[CH]c1cc(S(C)(=O)=O)no1 + [H] (hydrogen atom) | 3.801
C-H: CCc1[c]c(S(C)(=O)=O)no1 + [H] (hydrogen atom) | 5.344
C-H: [CH2]S(=O)(=O)c1cc(CC)on1 + [H] (hydrogen atom) | 4.558

## CCc1cc(S)no1

C-C: [CH3] (methyl radical) + [CH2]c1cc(S)no1 | 3.381
C-C: [CH2]C (ethyl radical) + Sc1c[c]on1 | 4.830
C-S: CCc1c[c]no1 + [SH] (sulfanyl radical) | 3.971
C-H: [CH2]Cc1cc(S)no1 + [H] (hydrogen atom) | 4.440
C-H: C[CH]c1cc(S)no1 + [H] (hydrogen atom) | 3.769
C-H: CCc1[c]c(S)no1 + [H] (hydrogen atom) | 5.276
S-H: CCc1cc([S])no1 + [H] (hydrogen atom) | 3.650

## CCc1cc([N+](=O)[O-])no1

C-C: [CH3] (methyl radical) + [CH2]c1cc([N+](=O)[O-])no1 | 3.407
C-C: [CH2]C (ethyl radical) + O=[N+]([O-])c1c[c]on1 | 4.923
C-H: [CH2]Cc1cc([N+](=O)[O-])no1 + [H] (hydrogen atom) | 4.450
C-H: C[CH]c1cc([N+](=O)[O-])no1 + [H] (hydrogen atom) | 3.775
C-H: CCc1[c]c([N+](=O)[O-])no1 + [H] (hydrogen atom) | 5.359
C-N: CCc1c[c]no1 + O=[N+][O-] | 2.994

## CN(C)c1cc(-c2ccccc2)on1

C-N: [CH3] (methyl radical) + C[N]c1cc(-c2ccccc2)on1 | 3.251
C-N: C[N]C + [c]1cc(-c2ccccc2)on1 | 4.453
C-C: CN(C)c1c[c]on1 + [c]1ccccc1 (phenyl radical) | 5.445
C-H: [CH2]N(C)c1cc(-c2ccccc2)on1 + [H] (hydrogen atom) | 3.984
C-H: CN(C)c1[c]c(-c2ccccc2)on1 + [H] (hydrogen atom) | 5.200
C-H: CN(C)c1cc(-c2[c]cccc2)on1 + [H] (hydrogen atom) | 4.893
C-H: CN(C)c1cc(-c2c[c]ccc2)on1 + [H] (hydrogen atom) | 4.895
C-H: CN(C)c1cc(-c2cc[c]cc2)on1 + [H] (hydrogen atom) | 4.901

## CN(C)c1cc(Br)no1

C-N: [CH3] (methyl radical) + C[N]c1cc(Br)no1 | 3.028
C-N: C[N]C + Brc1c[c]on1 | 4.626
C-Br: CN(C)c1c[c]no1 + [Br] (bromine atom) | 3.595
C-H: [CH2]N(C)c1cc(Br)no1 + [H] (hydrogen atom) | 4.020
C-H: CN(C)c1[c]c(Br)no1 + [H] (hydrogen atom) | 5.314

## CN(C)c1cc(C(F)(F)F)no1

C-N: [CH3] (methyl radical) + C[N]c1cc(C(F)(F)F)no1 | 3.042
C-N: C[N]C + FC(F)(F)c1c[c]on1 | 4.677
C-C: CN(C)c1c[c]no1 + F[C](F)F | 4.768
C-F: CN(C)c1cc([C](F)F)no1 + [F] (fluorine atom) | 5.219
C-H: [CH2]N(C)c1cc(C(F)(F)F)no1 + [H] (hydrogen atom) | 4.030
C-H: CN(C)c1[c]c(C(F)(F)F)no1 + [H] (hydrogen atom) | 5.322

## CN(C)c1cc(C(F)(F)F)on1

C-N: [CH3] (methyl radical) + C[N]c1cc(C(F)(F)F)on1 | 3.302
C-N: C[N]C + FC(F)(F)c1c[c]no1 | 4.518
C-C: CN(C)c1c[c]on1 + F[C](F)F | 4.832
C-F: CN(C)c1cc([C](F)F)on1 + [F] (fluorine atom) | 5.147
C-H: [CH2]N(C)c1cc(C(F)(F)F)on1 + [H] (hydrogen atom) | 4.008
C-H: CN(C)c1[c]c(C(F)(F)F)on1 + [H] (hydrogen atom) | 5.261